Calculated enthalpies of isomers (gas phase, 298.15 K)

C11H13FN2 (±0.6 kcal/mol):

{"isomer": "C=C[C@@H](N/C=C\\F)c1ccc(N)cc1", "relative_enthalpy_kcal_per_mol": 47.2}
{"isomer": "C=C[C@@H](N)N/C=C/c1ccc(F)cc1", "relative_enthalpy_kcal_per_mol": 43.7}
{"isomer": "CN(C)C[C@@H](C#N)c1ccc(F)cc1", "relative_enthalpy_kcal_per_mol": 34.7}
{"isomer": "N#Cc1ccc(C[C@@H](CN)CF)cc1", "relative_enthalpy_kcal_per_mol": 21.6}
{"isomer": "Cc1ccc(C[C@@](N)(C#N)CF)cc1", "relative_enthalpy_kcal_per_mol": 19.4}
{"isomer": "CC(C)(C)c1ccc2nc(F)[nH]c2c1", "relative_enthalpy_kcal_per_mol": 4.1}
{"isomer": "CC(C)(C)c1nc2ccc(F)cc2[nH]1", "relative_enthalpy_kcal_per_mol": 0.0}

C8H12O2 (±0.2 kcal/mol):

{"isomer": "O=C(O)[C@@H]1CCC[C@@H]2C[C@H]21", "relative_enthalpy_kcal_per_mol": 29.0}
{"isomer": "O=C(O)[C@@H]1CCC[C@H]2C[C@@H]21", "relative_enthalpy_kcal_per_mol": 28.8}
{"isomer": "O=C(O)[C@@H]1CCC[C@H]2C[C@H]21", "relative_enthalpy_kcal_per_mol": 0.4}
{"isomer": "O=C(O)[C@@H]1CCC[C@@H]2C[C@@H]21", "relative_enthalpy_kcal_per_mol": 0.0}